Calculated bond strengths (isolated molecules, 298.15 K, some bonds left out, ±2 kJ/mol)

CCCC(O)C[N+](=O)[O-]:

bond: radicals formed | bond dissociation enthalpy (kJ/mol)
- O-H: CCCC([O])C[N+](=O)[O-] + hydrogen atom, [H] | 453
- C-H: [CH2]CCC(O)C[N+](=O)[O-] + hydrogen atom, [H] | 425
- C-H: CC[CH]C(O)C[N+](=O)[O-] + hydrogen atom, [H] | 421
- C-H: C[CH]CC(O)C[N+](=O)[O-] + hydrogen atom, [H] | 413
- C-H: CCCC(O)[CH][N+](=O)[O-] + hydrogen atom, [H] | 413
- C-O: CCC[CH]C[N+](=O)[O-] + hydroxyl radical, [OH] | 404
- C-H: CCC[C](O)C[N+](=O)[O-] + hydrogen atom, [H] | 393
- C-C: ethyl radical, [CH2]C + [CH2]C(O)C[N+](=O)[O-] | 377
- C-C: methyl radical, [CH3] + [CH2]CC(O)C[N+](=O)[O-] | 377
- C-C: CCC[CH]O + [CH2][N+](=O)[O-] | 373
- C-C: [CH2]CC + O=[N+]([O-])C[CH]O | 360
- C-N: [CH2]C(O)CCC + O=[N+][O-] | 266

COCNS(C)(=O)=O:

- C-H: [CH2]S(=O)(=O)NCOC + hydrogen atom, [H] | 435
- N-H: COC[N]S(C)(=O)=O + hydrogen atom, [H] | 429
- C-H: [CH2]OCNS(C)(=O)=O + hydrogen atom, [H] | 406
- C-H: CO[CH]NS(C)(=O)=O + hydrogen atom, [H] | 399
- C-N: [CH2]OC + CS([NH])(=O)=O | 372
- C-O: methoxy radical, C[O] + [CH2]NS(C)(=O)=O | 356
- C-O: methyl radical, [CH3] + CS(=O)(=O)NC[O] | 352
- N-S: COC[NH] + C[S](=O)=O | 318
- C-S: COCN[S](=O)=O + methyl radical, [CH3] | 315

CC(=O)CC(O)COO:

- O-H: CC(=O)CC([O])COO + hydrogen atom, [H] | 441
- C-H: [CH2]C(=O)CC(O)COO + hydrogen atom, [H] | 405
- C-O: CC(=O)C[CH]COO + hydroxyl radical, [OH] | 396
- C-H: CC(=O)C[C](O)COO + hydrogen atom, [H] | 395
- C-H: CC(=O)[CH]C(O)COO + hydrogen atom, [H] | 394
- O-H: CC(=O)CC(O)CO[O] + hydrogen atom, [H] | 362
- C-C: methyl radical, [CH3] + O=[C]CC(O)COO | 361
- C-C: acetyl radical, C[C]=O + [CH2]C(O)COO | 359
- C-C: [CH2]C(C)=O + O[CH]COO | 346
- C-O: [CH2]C(O)CC(C)=O + [O]O | 299
- O-O: CC(=O)CC(O)C[O] + hydroxyl radical, [OH] | 184

NNC1CCCSC1:

- C-H: NNC1[CH]CCSC1 + hydrogen atom, [H] | 418
- C-H: NNC1C[CH]CSC1 + hydrogen atom, [H] | 411
- C-H: NNC1[CH]SCCC1 + hydrogen atom, [H] | 397
- C-H: NNC1CC[CH]SC1 + hydrogen atom, [H] | 391
- C-H: NN[C]1CCCSC1 + hydrogen atom, [H] | 389
- N-H: [NH]NC1CCCSC1 + hydrogen atom, [H] | 341
- N-H: N[N]C1CCCSC1 + hydrogen atom, [H] | 334
- C-N: [NH]N + [CH]1CCCSC1 | 281
- N-N: amino radical, [NH2] + [NH]C1CCCSC1 | 272